**Isomers of C6H5N3O2 (computed, isolated molecules, 298.15 K, machine-learned potential, ±0.02 eV)**

{"isomer": "ONc1ccc2onnc2c1", "relative_enthalpy_ev": 3.257}
{"isomer": "COc1ncc2oncc2n1", "relative_enthalpy_ev": 1.901}
{"isomer": "COC(=O)c1cc(C#N)[nH]n1", "relative_enthalpy_ev": 0.814}
{"isomer": "N#Cc1cc(CC(=O)O)n[nH]1", "relative_enthalpy_ev": 0.269}
{"isomer": "NC(=O)c1cnc(C=O)cn1", "relative_enthalpy_ev": 0.000}